## Bond dissociation enthalpy by substituent (computed, isolated molecules, 298.15 K, ±0.6 kcal/mol)

| substituent | molecule | product | bond dissociation enthalpy (kcal/mol) |
| --- | --- | --- | --- |
| cyano | N#CCC(=O)c1cccc(C#N)c1 | N#CCC(=O)c1[c]ccc(C#N)c1 + [H] | 112.5 |
| chloro | N#CCC(=O)c1cccc(Cl)c1 | N#CCC(=O)c1[c]ccc(Cl)c1 + [H] | 112.8 |
| methyl | Cc1cccc(C(=O)CC#N)c1 | Cc1cc[c]c(C(=O)CC#N)c1 + [H] | 112.3 |
| dimethylamino | CN(C)c1cccc(C(=O)CC#N)c1 | CN(C)c1cc[c]c(C(=O)CC#N)c1 + [H] | 112.9 |
| benzyl | N#CCC(=O)c1cccc(Cc2ccccc2)c1 | N#CCC(=O)c1[c]ccc(Cc2ccccc2)c1 + [H] | 113.2 |
| hydroxymethyl | N#CCC(=O)c1cccc(CO)c1 | N#CCC(=O)c1[c]ccc(CO)c1 + [H] | 112.8 |
| hydroxy | N#CCC(=O)c1cccc(O)c1 | N#CCC(=O)c1[c]ccc(O)c1 + [H] | 113.0 |
| methylthio | CSc1cccc(C(=O)CC#N)c1 | CSc1cc[c]c(C(=O)CC#N)c1 + [H] | 112.6 |
| cyclopropyl | N#CCC(=O)c1cccc(C2CC2)c1 | N#CCC(=O)c1[c]ccc(C2CC2)c1 + [H] | 112.7 |
| phenyl | N#CCC(=O)c1cccc(-c2ccccc2)c1 | N#CCC(=O)c1[c]ccc(-c2ccccc2)c1 + [H] | 113.0 |
| carbamoyl | N#CCC(=O)c1cccc(C(N)=O)c1 | N#CCC(=O)c1[c]ccc(C(N)=O)c1 + [H] | 113.1 |
| mercapto | N#CCC(=O)c1cccc(S)c1 | N#CCC(=O)c1[c]ccc(S)c1 + [H] | 112.8 |